## Deprotonation enthalpies (calculated, gas phase, 298.15 K, from a machine-learned potential, ±0.6 kcal/mol)

### COCNC(=O)C(N)S(C)(=O)=O

ion formed,atom,deprotonation enthalpy (kcal/mol)
COC[N-]C(=O)C(N)S(C)(=O)=O,N,342.1
COCNC(=O)[C-](N)S(C)(=O)=O,C,344.4
[CH2-]S(=O)(=O)C(N)C(=O)NCOC,C,353.8

### COCNC(=O)C(N)SC

ion formed,atom,deprotonation enthalpy (kcal/mol)
COC[N-]C(=O)C(N)SC,N,349.6
COCNC(=O)[C-](N)SC,C,359.3

### COCNC(=O)C(N)c1ccc(OC)cc1

ion formed,atom,deprotonation enthalpy (kcal/mol)
COC[N-]C(=O)C(N)c1ccc(OC)cc1,N,350.4
COCNC(=O)[C-](N)c1ccc(OC)cc1,C,354.5
COCNC(=O)C([NH-])c1ccc(OC)cc1,N,372.8

### COCNC(=O)C(N)c1ccccc1

ion formed,atom,deprotonation enthalpy (kcal/mol)
COC[N-]C(=O)C(N)c1ccccc1,N,350.5
COCNC(=O)[C-](N)c1ccccc1,C,357.6
COCNC(=O)C([NH-])c1ccccc1,N,370.8

### COc1ccc(CNC(=O)C(N)C(C)C)cc1

ion formed,atom,deprotonation enthalpy (kcal/mol)
COc1ccc(C[N-]C(=O)C(N)C(C)C)cc1,N,352.9
COc1ccc(CNC(=O)[C-](N)C(C)C)cc1,C,373.5

### CP(C)C(N)C(=O)NCC=O

ion formed,atom,deprotonation enthalpy (kcal/mol)
CP(C)C(N)C(=O)[N-]CC=O,N,347.0
CP(C)C(N)C(=O)N[CH-]C=O,C,348.1
CP(C)[C-](N)C(=O)NCC=O,C,358.3

### CP(C)CNC(=O)C(N)C(F)(F)F

ion formed,atom,deprotonation enthalpy (kcal/mol)
CP(C)C[N-]C(=O)C(N)C(F)(F)F,N,345.3
CP(C)CNC(=O)[C-](N)C(F)(F)F,C,354.8
CP(C)CNC(=O)C([NH-])C(F)(F)F,N,361.9

### CP(C)CNC(=O)CN

ion formed,atom,deprotonation enthalpy (kcal/mol)
CP(C)C[N-]C(=O)CN,N,353.4
CP(C)CNC(=O)[CH-]N,C,374.0